Computed bonds broken and formed (gas phase, 298.15 K, bond dissociation enthalpies in kJ/mol, from a machine-learned potential, ±2 kJ/mol):

CC(CC(C)(C)C)C(N)=O + BrBr -> CC(C)(C)CBr + CC(Br)C(N)=O
Broken: C-C in CC(CC(C)(C)C)C(N)=O 342.5, Br-Br in BrBr 192.5
Formed: C-Br in CC(C)(C)CBr 302.6, C-Br in CC(Br)C(N)=O 267.4
ΔH = 535.0 - 570.0 = -35.0 kJ/mol